**Electron affinities of radicals, calculated (gas phase, 298.15 K, machine-learned potential, ±2 kJ/mol)**

radical,anion,electron affinity (kJ/mol)
CS(=O)(=O)C1CCN(C[NH])CC1,CS(=O)(=O)C1CCN(C[NH-])CC1,130
CS(=O)(=O)C1CCN([S])CC1,CS(=O)(=O)C1CCN([S-])CC1,168
CS(=O)(=O)N1CC[C](C(N)=O)CC1,CS(=O)(=O)N1CC[C-](C(N)=O)CC1,176
CS(=O)(=O)[C]1CCN(Cc2ccccc2)CC1,CS(=O)(=O)[C-]1CCN(Cc2ccccc2)CC1,187
CS(=O)(=O)[C]1CCN(CN)CC1,CS(=O)(=O)[C-]1CCN(CN)CC1,189
CS(=O)(=O)[C]1CCN(CO)CC1,CS(=O)(=O)[C-]1CCN(CO)CC1,192
CS(=O)(=O)N1CC[C](C(=O)O)CC1,CS(=O)(=O)N1CC[C-](C(=O)O)CC1,199
CS(=O)(=O)[C]1CCN(S)CC1,CS(=O)(=O)[C-]1CCN(S)CC1,201
CS(=O)(=O)[C]1CCN(F)CC1,CS(=O)(=O)[C-]1CCN(F)CC1,207
CS(=O)(=O)[C]1CCN(Br)CC1,CS(=O)(=O)[C-]1CCN(Br)CC1,208
CS(=O)(=O)[C]1CCN([N+](=O)[O-])CC1,CS(=O)(=O)[C-]1CCN([N+](=O)[O-])CC1,225
[CH2]S(=O)(=O)C1CCN(Cc2ccccc2)CC1,[CH2-]S(=O)(=O)C1CCN(Cc2ccccc2)CC1,226
[CH2]S(=O)(=O)N1CCC(C(=O)O)CC1,[CH2-]S(=O)(=O)N1CCC(C(=O)O)CC1,227
[CH2]S(=O)(=O)C1CCN(CN)CC1,[CH2-]S(=O)(=O)C1CCN(CN)CC1,228
[CH2]S(=O)(=O)C1CCN(CO)CC1,[CH2-]S(=O)(=O)C1CCN(CO)CC1,231
[CH2]S(=O)(=O)N1CCC(C(N)=O)CC1,[CH2-]S(=O)(=O)N1CCC(C(N)=O)CC1,236
[CH2]S(=O)(=O)C1CCN(S)CC1,[CH2-]S(=O)(=O)C1CCN(S)CC1,237
[CH2]S(=O)(=O)N1CCC(C(F)(F)F)CC1,[CH2-]S(=O)(=O)N1CCC(C(F)(F)F)CC1,237
CS(=O)(=O)C1CCN(C[O])CC1,CS(=O)(=O)C1CCN(C[O-])CC1,238
[CH2]S(=O)(=O)C1CCN(Br)CC1,[CH2-]S(=O)(=O)C1CCN(Br)CC1,243
[CH2]S(=O)(=O)C1CCN(F)CC1,[CH2-]S(=O)(=O)C1CCN(F)CC1,246
[CH2]S(=O)(=O)C1CCN([N+](=O)[O-])CC1,[CH2-]S(=O)(=O)C1CCN([N+](=O)[O-])CC1,264
CS(=O)(=O)N1CCC(C([NH])=O)CC1,CS(=O)(=O)N1CCC(C([NH-])=O)CC1,311
CS(=O)(=O)N1CCC(C([O])=O)CC1,CS(=O)(=O)N1CCC(C(=O)[O-])CC1,377